# Effects of one substituent, calculated (gas phase, 298.15 K, ±0.5 kcal/mol)

## Bond dissociation enthalpy

| substituent | molecule | product | bond dissociation enthalpy (kcal/mol) |
| --- | --- | --- | --- |
| dimethylamino | CN(C)CC(=O)CCCO | CN(C)[CH]C(=O)CCCO + [H] | 78.4 |
| isopropenyl | C=C(C)CC(=O)CCCO | C=C(C)[CH]C(=O)CCCO + [H] | 84.0 |
| methylthio | CSCC(=O)CCCO | CS[CH]C(=O)CCCO + [H] | 84.6 |
| 4-(trifluoromethyl)phenyl | O=C(CCCO)Cc1ccc(C(F)(F)F)cc1 | O=C([CH]c1ccc(C(F)(F)F)cc1)CCCO + [H] | 85.9 |
| acetoxy | CC(=O)OCC(=O)CCCO | CC(=O)O[CH]C(=O)CCCO + [H] | 89.2 |
| carboxy | O=C(O)CC(=O)CCCO | O=C(O)[CH]C(=O)CCCO + [H] | 92.0 |
| hydroxymethyl | O=C(CCO)CCCO | O=C([CH]CO)CCCO + [H] | 94.1 |
| H | CC(=O)CCCO | [CH2]C(=O)CCCO + [H] | 97.5 |

| substituent | molecule | product | bond dissociation enthalpy (kcal/mol) |
| --- | --- | --- | --- |
| bromo | CS(=O)(=O)CC(N)CBr | [CH2]S(C)(=O)=O + N[CH]CBr | 80.7 |
| nitro | CS(=O)(=O)CC(N)C[N+](=O)[O-] | [CH2]S(C)(=O)=O + N[CH]C[N+](=O)[O-] | 82.4 |
| mercapto | CS(=O)(=O)CC(N)CS | [CH2]S(C)(=O)=O + N[CH]CS | 85.7 |
| formyl | CS(=O)(=O)CC(N)CC=O | [CH2]S(C)(=O)=O + N[CH]CC=O | 86.3 |
| cyclopropyl | CS(=O)(=O)CC(N)CC1CC1 | [CH2]S(C)(=O)=O + N[CH]CC1CC1 | 86.4 |
| methoxycarbonyl | COC(=O)CC(N)CS(C)(=O)=O | COC(=O)C[CH]N + [CH2]S(C)(=O)=O | 86.5 |
| ethynyl | C#CCC(N)CS(C)(=O)=O | C#CC[CH]N + [CH2]S(C)(=O)=O | 87.2 |
| hydroxymethyl | CS(=O)(=O)CC(N)CCO | [CH2]S(C)(=O)=O + N[CH]CCO | 87.8 |

## Proton affinity

| substituent | molecule | product | proton affinity (kcal/mol) |
| --- | --- | --- | --- |
| trifluoromethyl | CSc1cccc(C(=O)OCC(F)(F)F)c1 | CSc1cccc(C(=[OH+])OCC(F)(F)F)c1 | 196.0 |
| formyl | CSc1cccc(C(=O)OCC=O)c1 | CSc1cccc(C(=[OH+])OCC=O)c1 | 202.7 |
| H | COC(=O)c1cccc(SC)c1 | COC(=[OH+])c1cccc(SC)c1 | 203.2 |
| hydroxy | CSc1cccc(C(=O)OCO)c1 | CSc1cccc(C(=[OH+])OCO)c1 | 203.4 |
| vinyl | C=CCOC(=O)c1cccc(SC)c1 | C=CCOC(=[OH+])c1cccc(SC)c1 | 205.6 |
| hydroxymethyl | CSc1cccc(C(=O)OCCO)c1 | CSc1cccc(C(=[OH+])OCCO)c1 | 206.4 |
| aminomethyl | CSc1cccc(C(=O)OCCN)c1 | CSc1cccc(C(=[OH+])OCCN)c1 | 209.0 |
| acetyl | CSc1cccc(C(=O)OCC(C)=O)c1 | CSc1cccc(C(=[OH+])OCC(C)=O)c1 | 209.2 |